Bonds broken and formed (computed, gas phase, 298.15 K, bond dissociation enthalpies in kcal/mol, machine-learned potential, ±0.6 kcal/mol)

CSC(O)=CC(=O)CCCO + OO -> OCO + CSC(O)=CC(=O)CCO: ΔH -57.2 kcal/mol
  broken: C-C in CSC(O)=CC(=O)CCCO 87.7, O-O in OO 50.1
  formed: C-O in OCO 98.7, C-O in CSC(O)=CC(=O)CCO 96.3

CC(C)C(C)(C)CCc1ccccc1 + ClCl -> CC(C)C(C)(C)CCl + ClCc1ccccc1: ΔH -22.7 kcal/mol
  broken: C-C in CC(C)C(C)(C)CCc1ccccc1 76.7, Cl-Cl in ClCl 57.8
  formed: C-Cl in CC(C)C(C)(C)CCl 85.6, C-Cl in ClCc1ccccc1 71.6